# Bond dissociation enthalpies (calculated, isolated molecules, 298.15 K, some bonds left out, machine-learned potential, ±0.6 kcal/mol)

## O=C(CC1CC1)c1cccc(Cl)c1

bond	radicals formed	bond dissociation enthalpy (kcal/mol)
C-C	O=[C]c1cccc(Cl)c1 + [CH2]C1CC1	81.5
C-H	O=C([CH]C1CC1)c1cccc(Cl)c1 + [H] (hydrogen atom)	88.3
C-C	[CH2]C(=O)c1cccc(Cl)c1 + [CH]1CC1	92.8
C-Cl	O=C(CC1CC1)c1c[c]ccc1 + [Cl] (chlorine atom)	96.5
C-C	O=[C]CC1CC1 + Clc1c[c]ccc1	97.4
C-H	O=C(C[C]1CC1)c1cccc(Cl)c1 + [H] (hydrogen atom)	106.3
C-H	O=C(CC1[CH]C1)c1cccc(Cl)c1 + [H] (hydrogen atom)	108.8
C-H	O=C(CC1CC1)c1[c]ccc(Cl)c1 + [H] (hydrogen atom)	112.5
C-H	O=C(CC1CC1)c1c[c]cc(Cl)c1 + [H] (hydrogen atom)	112.9
C-H	O=C(CC1CC1)c1[c]c(Cl)ccc1 + [H] (hydrogen atom)	113.3
C-H	O=C(CC1CC1)c1cc[c]c(Cl)c1 + [H] (hydrogen atom)	114.6

## CN(C)C(O)C(O)C=O

bond	radicals formed	bond dissociation enthalpy (kcal/mol)
C-C	CN(C)[CH]O + O=C[CH]O	67.1
C-H	CN(C)C(O)[C](O)C=O + [H] (hydrogen atom)	78.9
C-N	C[N]C + O=CC(O)[CH]O	79.8
C-C	CN(C)C(O)[CH]O + [CH]=O (formyl radical)	79.8
C-N	[CH3] (methyl radical) + C[N]C(O)C(O)C=O	80.2
C-O	CN(C)C(O)[CH]C=O + [OH] (hydroxyl radical)	89.1
C-H	CN(C)C(O)C(O)[C]=O + [H] (hydrogen atom)	91.6
C-O	CN(C)[CH]C(O)C=O + [OH] (hydroxyl radical)	93.1
C-H	[CH2]N(C)C(O)C(O)C=O + [H] (hydrogen atom)	94.1
C-H	CN(C)[C](O)C(O)C=O + [H] (hydrogen atom)	94.7
O-H	CN(C)C([O])C(O)C=O + [H] (hydrogen atom)	107.8
O-H	CN(C)C(O)C([O])C=O + [H] (hydrogen atom)	107.9

## CCOC1CC1CO

bond	radicals formed	bond dissociation enthalpy (kcal/mol)
C-C	[CH3] (methyl radical) + [CH2]OC1CC1CO	89.2
C-O	[CH2]C1CC1OCC + [OH] (hydroxyl radical)	92.1
C-H	CCOC1CC1[CH]O + [H] (hydrogen atom)	92.1
C-O	CC[O] + OCC1[CH]C1	95.3
C-H	C[CH]OC1CC1CO + [H] (hydrogen atom)	96.0
C-C	CCOC1[CH]C1 + [CH2]O	97.0
C-H	[CH2]COC1CC1CO + [H] (hydrogen atom)	102.7
C-H	CCO[C]1CC1CO + [H] (hydrogen atom)	103.2
O-H	CCOC1CC1C[O] + [H] (hydrogen atom)	106.4
C-H	CCOC1C[C]1CO + [H] (hydrogen atom)	106.7
C-H	CCOC1[CH]C1CO + [H] (hydrogen atom)	109.0

## CC(=O)CCC(=O)OC(C)CC(C)(C)C

bond	radicals formed	bond dissociation enthalpy (kcal/mol)
C-C	[CH2]C(C)=O + [CH2]C(=O)OC(C)CC(C)(C)C	82.6
C-C	C[C]=O (acetyl radical) + [CH2]CC(=O)OC(C)CC(C)(C)C	85.4
C-C	[CH3] (methyl radical) + CC(CC(C)(C)C)OC(=O)CC[C]=O	85.9
C-C	C[C](C)CC(C)OC(=O)CCC(C)=O + [CH3] (methyl radical)	86.3
C-C	[CH2]C(C)OC(=O)CCC(C)=O + C[C](C)C (tert-butyl radical)	86.7
C-C	CC(=O)CCC(=O)O[CH]CC(C)(C)C + [CH3] (methyl radical)	88.3
C-C	C[CH]OC(=O)CCC(C)=O + [CH2]C(C)(C)C	88.6
C-O	CC(=O)CCC([O])=O + C[CH]CC(C)(C)C	91.1
C-H	CC(=O)[CH]CC(=O)OC(C)CC(C)(C)C + [H] (hydrogen atom)	93.7
C-C	[CH2]CC(C)=O + CC(CC(C)(C)C)O[C]=O	94.8
C-H	CC(=O)C[CH]C(=O)OC(C)CC(C)(C)C + [H] (hydrogen atom)	95.9
C-H	[CH2]C(=O)CCC(=O)OC(C)CC(C)(C)C + [H] (hydrogen atom)	96.7
C-H	C[C](CC(C)(C)C)OC(=O)CCC(C)=O + [H] (hydrogen atom)	97.8
C-H	CC(=O)CCC(=O)OC(C)[CH]C(C)(C)C + [H] (hydrogen atom)	98.8
C-O	CC(=O)CC[C]=O + CC([O])CC(C)(C)C	101.9
C-H	[CH2]C(C)(C)CC(C)OC(=O)CCC(C)=O + [H] (hydrogen atom)	102.2
C-H	[CH2]C(CC(C)(C)C)OC(=O)CCC(C)=O + [H] (hydrogen atom)	103.2

## O=C(CC(=O)C1CC1)c1ccc(Cl)cc1

bond	radicals formed	bond dissociation enthalpy (kcal/mol)
C-C	O=[C]c1ccc(Cl)cc1 + [CH2]C(=O)C1CC1	78.6
C-C	[CH2]C(=O)c1ccc(Cl)cc1 + O=[C]C1CC1	79.0
C-H	O=C([CH]C(=O)C1CC1)c1ccc(Cl)cc1 + [H] (hydrogen atom)	93.5
C-Cl	O=C(CC(=O)C1CC1)c1cc[c]cc1 + [Cl] (chlorine atom)	96.9
C-C	O=[C]CC(=O)c1ccc(Cl)cc1 + [CH]1CC1	97.8
C-C	O=[C]CC(=O)C1CC1 + Clc1cc[c]cc1	100.1
C-H	O=C(CC(=O)c1ccc(Cl)cc1)[C]1CC1 + [H] (hydrogen atom)	105.3
C-H	O=C(CC(=O)C1[CH]C1)c1ccc(Cl)cc1 + [H] (hydrogen atom)	109.7
C-H	O=C(CC(=O)C1CC1)c1[c]cc(Cl)cc1 + [H] (hydrogen atom)	113.1
C-H	O=C(CC(=O)C1CC1)c1c[c]c(Cl)cc1 + [H] (hydrogen atom)	114.5

## COc1ccc(-c2cccc(OC(C)=O)c2)cc1

bond	radicals formed	bond dissociation enthalpy (kcal/mol)
C-O	[CH3] (methyl radical) + CC(=O)Oc1cccc(-c2ccc([O])cc2)c1	63.3
C-O	COc1ccc(-c2cccc([O])c2)cc1 + C[C]=O (acetyl radical)	76.4
C-C	COc1ccc(-c2cccc(O[C]=O)c2)cc1 + [CH3] (methyl radical)	93.0
C-H	[CH2]Oc1ccc(-c2cccc(OC(C)=O)c2)cc1 + [H] (hydrogen atom)	97.6
C-H	[CH2]C(=O)Oc1cccc(-c2ccc(OC)cc2)c1 + [H] (hydrogen atom)	98.5
C-O	COc1ccc(-c2c[c]ccc2)cc1 + CC([O])=O	100.2
C-O	C[O] (methoxy radical) + CC(=O)Oc1cccc(-c2cc[c]cc2)c1	102.1
C-H	COc1[c]cc(-c2cccc(OC(C)=O)c2)cc1 + [H] (hydrogen atom)	112.5
C-H	COc1c[c]c(-c2cccc(OC(C)=O)c2)cc1 + [H] (hydrogen atom)	112.7
C-H	COc1ccc(-c2c[c]cc(OC(C)=O)c2)cc1 + [H] (hydrogen atom)	112.9
C-H	COc1ccc(-c2[c]c(OC(C)=O)ccc2)cc1 + [H] (hydrogen atom)	113.1
C-H	COc1ccc(-c2[c]ccc(OC(C)=O)c2)cc1 + [H] (hydrogen atom)	113.2
C-H	COc1ccc(-c2cc[c]c(OC(C)=O)c2)cc1 + [H] (hydrogen atom)	115.0
C-C	COc1cc[c]cc1 + CC(=O)Oc1c[c]ccc1	119.6